Calculated tautomeric equilibria (isolated molecules, 298.15 K, machine-learned potential, ±0.018 eV)

| tautomer A | tautomer B | ΔH (A to B) (eV) | ΔG (A to B) (eV) | B at equilibrium (%) |
| --- | --- | --- | --- | --- |
| NC1CN=C2N=NOC21 | NC1CNc2nnoc21 | -0.200 | -0.216 | >99 |